Bond dissociation enthalpies, calculated (isolated molecules, 298.15 K, some bonds left out, from a machine-learned potential, ±0.02 eV)

c1ccc(Cc2ccc(C3CC3)cc2)cc1:

bond,radicals formed,bond dissociation enthalpy (eV)
C-H,[CH](c1ccccc1)c1ccc(C2CC2)cc1 + [H],3.580
C-C,[c]1ccccc1 + [CH2]c1ccc(C2CC2)cc1,3.903
C-C,[CH2]c1ccccc1 + [c]1ccc(C2CC2)cc1,3.943
C-H,c1ccc(Cc2ccc([C]3CC3)cc2)cc1 + [H],4.228
C-H,[CH]1CC1c1ccc(Cc2ccccc2)cc1 + [H],4.689
C-H,[c]1cc(Cc2ccccc2)ccc1C1CC1 + [H],4.859
C-H,[c]1cccc(Cc2ccc(C3CC3)cc2)c1 + [H],4.876
C-H,[c]1cc(C2CC2)ccc1Cc1ccccc1 + [H],4.876
C-H,[c]1ccccc1Cc1ccc(C2CC2)cc1 + [H],4.880
C-C,[c]1ccc(Cc2ccccc2)cc1 + [CH]1CC1,4.888
C-H,[c]1ccc(Cc2ccc(C3CC3)cc2)cc1 + [H],4.894

C=Cc1snnc1C:

bond,radicals formed,bond dissociation enthalpy (eV)
C-H,[CH2]c1nnsc1C=C + [H],3.899
C-H,C=[C]c1snnc1C + [H],4.375
C-C,C=Cc1[c]nns1 + [CH3],4.721
C-H,[CH]=Cc1snnc1C + [H],4.850
C-C,[CH]=C + Cc1[c]snn1,5.287

CN(C)c1conn1:

bond,radicals formed,bond dissociation enthalpy (eV)
C-N,[CH3] + C[N]c1conn1,3.023
C-H,[CH2]N(C)c1conn1 + [H],4.015
C-N,C[N]C + [c]1conn1,4.537

CCCCOS(=O)(=O)O:

bond,radicals formed,bond dissociation enthalpy (eV)
O-S,CCCC[O] + O=[S](=O)O,3.700
C-C,[CH3] + [CH2]CCOS(=O)(=O)O,3.905
C-C,[CH2]C + [CH2]COS(=O)(=O)O,3.917
C-O,[CH2]CCC + [O]S(=O)(=O)O,3.963
C-C,[CH2]CC + [CH2]OS(=O)(=O)O,4.014
O-S,CCCCO[S](=O)=O + [OH],4.046
C-H,C[CH]CCOS(=O)(=O)O + [H],4.305
C-H,CC[CH]COS(=O)(=O)O + [H],4.329
C-H,CCC[CH]OS(=O)(=O)O + [H],4.331
C-H,[CH2]CCCOS(=O)(=O)O + [H],4.420
O-H,CCCCOS([O])(=O)=O + [H],4.715